Bond lengths and angles, computed (gas phase, atoms numbered as in the SMILES, hydrogens last)

C=CC[P@@H]N(C)C

{"bond": "C1=C2", "length_angstrom": 1.333}
{"bond": "C2-C3", "length_angstrom": 1.493}
{"bond": "C3-P4", "length_angstrom": 1.862}
{"bond": "P4-N5", "length_angstrom": 1.690}
{"bond": "N5-C6", "length_angstrom": 1.449}
{"bond": "N5-C7", "length_angstrom": 1.453}

{"angle": "C1-C2-C3", "value_degrees": 124.4}
{"angle": "C2-C3-P4", "value_degrees": 110.4}
{"angle": "C3-P4-N5", "value_degrees": 105.7}
{"angle": "P4-N5-C6", "value_degrees": 121.2}
{"angle": "P4-N5-C7", "value_degrees": 117.7}
{"angle": "C6-N5-C7", "value_degrees": 113.3}

C=CC[P@@H]O

{"bond": "C1=C2", "length_angstrom": 1.337}
{"bond": "C2-C3", "length_angstrom": 1.488}
{"bond": "C3-P4", "length_angstrom": 1.857}
{"bond": "P4-O5", "length_angstrom": 1.634}

{"angle": "C1-C2-C3", "value_degrees": 124.3}
{"angle": "C2-C3-P4", "value_degrees": 110.7}
{"angle": "C3-P4-O5", "value_degrees": 101.1}

C=CC[P@@H][S@@](C)=O

{"bond": "C1=C2", "length_angstrom": 1.333}
{"bond": "C2-C3", "length_angstrom": 1.494}
{"bond": "C3-P4", "length_angstrom": 1.853}
{"bond": "P4-S5", "length_angstrom": 2.191}
{"bond": "S5-C6", "length_angstrom": 1.805}
{"bond": "S5=O7", "length_angstrom": 1.489}

{"angle": "C1-C2-C3", "value_degrees": 124.5}
{"angle": "C2-C3-P4", "value_degrees": 109.7}
{"angle": "C3-P4-S5", "value_degrees": 97.5}
{"angle": "P4-S5-C6", "value_degrees": 95.0}
{"angle": "P4-S5-O7", "value_degrees": 109.4}
{"angle": "C6-S5-O7", "value_degrees": 106.1}

C=CC[P@@H][S@](C)=O

{"bond": "C1=C2", "length_angstrom": 1.333}
{"bond": "C2-C3", "length_angstrom": 1.496}
{"bond": "C3-P4", "length_angstrom": 1.854}
{"bond": "P4-S5", "length_angstrom": 2.184}
{"bond": "S5-C6", "length_angstrom": 1.804}
{"bond": "S5=O7", "length_angstrom": 1.488}

{"angle": "C1-C2-C3", "value_degrees": 123.2}
{"angle": "C2-C3-P4", "value_degrees": 110.3}
{"angle": "C3-P4-S5", "value_degrees": 94.1}
{"angle": "P4-S5-C6", "value_degrees": 94.4}
{"angle": "P4-S5-O7", "value_degrees": 109.1}
{"angle": "C6-S5-O7", "value_degrees": 107.1}